# Computed electron affinities of radicals (isolated molecules, 298.15 K, ±2 kJ/mol)

| radical | anion | electron affinity (kJ/mol) |
| --- | --- | --- |
| [NH]CC(=O)C(=O)CC(N)=O | [NH-]CC(=O)C(=O)CC(N)=O | 172 |
| O=CN1CC[CH]C1=O | O=CN1CC[CH-]C1=O | 210 |
| N[CH]C(=O)C(=O)CC(N)=O | N[CH-]C(=O)C(=O)CC(N)=O | 216 |
| CN(CBr)C(=O)[CH]C(N)=O | CN(CBr)C(=O)[CH-]C(N)=O | 295 |
| NCC(=O)C(=O)[CH]C(N)=O | NCC(=O)C(=O)[CH-]C(N)=O | 321 |
| CN(CBr)C(=O)CC([NH])=O | CN(CBr)C(=O)CC([NH-])=O | 337 |
| [NH]C(=O)CC(=O)C(=O)CN | [NH-]C(=O)CC(=O)C(=O)CN | 354 |